Heats of reaction (calculated, isolated molecules, 298.15 K, from a machine-learned potential, ±3 kJ/mol):

reaction: type | heat of reaction (kJ/mol) | Gibbs energy of reaction (kJ/mol)
- CN(C)C1COC(O)C1 → CN(C)C1COC(=O)C1 + [H][H]: loss of hydrogen from the alcohol | 14 | -21
- CN(C)C1COC(O)C1 → CN(C)C1C=COC1 + O: loss of water | 63 | 16
- OB(O)n1cccn1 + ClCl → OB(O)n1nccc1Cl + Cl: chlorination of the aromatic ring | -98 | -95
- OB(O)n1cccn1 + O[N+](=O)[O-] → O=[N+]([O-])c1cnn(B(O)O)c1 + O: nitration of the aromatic ring with nitric acid | -113 | -108
- CC(=O)C=C(O)C(C)C + C=CC=C → CC(=O)C1CC=CCC1(O)C(C)C: Diels-Alder reaction with 1,3-butadiene | -100 | -35
- CC(=O)C=C(O)C(C)C + ClCl → CC(C)C(O)=CC(=O)CCl + Cl: chlorination of a saturated carbon | -105 | -101
- COC(O)C(O)CCF + C → CCC(O)C(O)OC + CF: exchange of groups with methane | 27 | 22
- COC(O)C(O)CCF → COC(O)=CCCF + O: loss of water | 45 | -4
- CCc1ccc(S)[nH]1 + ClCl → CCc1[nH]c(S)cc1Cl + Cl: chlorination of the aromatic ring | -117 | -115
- CCc1ccc(S)[nH]1 + ClCl → Sc1ccc(CCCl)[nH]1 + Cl: chlorination of a saturated carbon | -123 | -120
- CCCC#CF + ClCl → CCC(Cl)C#CF + Cl: chlorination of a saturated carbon | -114 | -112
- CCCC#CF + C → CC + CCC#CF: exchange of groups with methane | 12 | 9